Calculated conformers of O/N=C/c1cccc(/C=N\c2ccc(O)cc2)c1 (isolated molecules, atoms numbered as in the SMILES, hydrogens last, machine-learned potential, ±0.1 kcal/mol):

conformer: shape, relative energy (kcal/mol)
1: H19-O1-N2-C3 -180°; N2-C3-C4-C5 0°; C7-C8-C9-N10 153°; C9-N10-C11-C12 123°; C13-C14-O15-H27 -179°, 0.00
2: H19-O1-N2-C3 180°; N2-C3-C4-C5 -2°; C7-C8-C9-N10 -154°; C9-N10-C11-C12 -122°; C13-C14-O15-H27 0°, 0.05
3: H19-O1-N2-C3 179°; N2-C3-C4-C5 178°; C7-C8-C9-N10 -33°; C9-N10-C11-C12 -61°; C13-C14-O15-H27 1°, 0.32
4: H19-O1-N2-C3 180°; N2-C3-C4-C5 180°; C7-C8-C9-N10 -30°; C9-N10-C11-C12 124°; C13-C14-O15-H27 1°, 0.33
5: H19-O1-N2-C3 -179°; N2-C3-C4-C5 -178°; C7-C8-C9-N10 33°; C9-N10-C11-C12 -126°; C13-C14-O15-H27 -1°, 0.34